## Heats of reaction (computed, isolated molecules, 298.15 K, from a machine-learned potential, ±0.6 kcal/mol)

reaction	heat of reaction (kcal/mol)	Gibbs energy of reaction (kcal/mol)
CSc1ccnnc1 + OO ⇌ CS(=O)c1ccnnc1 + O	-47.8	-46.5
CSc1ccnnc1 + ClCl ⇌ CSc1ccnnc1Cl + Cl	-26.4	-26.0
CSc1ccnnc1 + ClCl ⇌ ClCSc1ccnnc1 + Cl	-24.7	-24.0
CSc1ccnnc1 + ClCl ⇌ CSc1cnncc1Cl + Cl	-25.8	-25.6
OCC=CCF + Br ⇌ OCC(Br)CCF	-20.0	-8.2
OCC=CCF + O ⇌ OCC(O)CCF	-14.1	-1.4
OCC=CCF + Cl ⇌ OCCC(Cl)CF	-16.4	-5.3
OCC=CCF + ClCl ⇌ OCC=CC(F)Cl + Cl	-30.6	-30.0
CC1CC(=O)N(C=O)C1 + OO ⇌ CC1CC(=O)N(C(=O)O)C1 + O	-85.3	-83.4
CC1CC(=O)N(C=O)C1 + ClCl ⇌ CC1(Cl)CC(=O)N(C=O)C1 + Cl	-30.8	-29.9
CC1CC(=O)N(C=O)C1 + ClCl ⇌ CC1CN(C=O)C(=O)C1Cl + Cl	-26.2	-25.6